Distorted molecules, calculated positions (Å), displacements from the relaxed shape (Å), forces (meV/Å, ±9) and work on the way back, half of force times distance (meV). Atoms in the order of the SMILES, hydrogens last

## C[Si](C)(C)[C@@](N)(O)CC=O

atom x y z dx dy dz Fx Fy Fz work
C1 -2.341 -0.016 0.258 0.040 -0.001 -0.002 -526 427 116 11
Si2 -0.736 0.664 -0.317 0.030 -0.054 -0.001 -312 2156 2198 64
C3 -0.667 0.570 -2.101 -0.059 -0.028 0.071 296 2352 -3611 170
C4 -0.660 2.518 0.294 -0.044 0.027 0.052 2790 -2623 -236 103
C5 0.641 -0.279 0.584 -0.024 -0.018 0.093 883 32 -4111 202
N6 1.935 0.361 0.136 0.018 -0.040 -0.047 -1953 -865 12 1
O7 0.417 -0.312 1.927 0.072 -0.030 0.033 -7737 5215 -3308 411
C8 0.652 -1.714 -0.104 -0.079 -0.020 -0.068 3137 2303 4276 292
C9 1.787 -2.493 0.633 0.047 0.083 -0.008 -3525 -4025 -4138 233
O10 2.468 -2.233 1.541 0.032 0.008 -0.033 1873 1613 2544 6
H11 -3.151 0.612 -0.134 0.073 0.044 -0.022 80 -88 246 2
H12 -2.526 -1.000 -0.096 -0.018 0.039 0.000 -139 -998 -544 18
H13 -2.408 -0.094 1.334 0.015 -0.066 -0.013 -30 314 318 13
H14 -0.730 -0.412 -2.483 0.030 0.011 0.042 -689 -1333 -371 25
H15 -1.351 1.273 -2.779 -0.001 0.044 -0.115 849 -1566 1885 143
H16 0.305 0.857 -2.545 -0.077 -0.066 -0.051 35 129 694 23
H17 0.193 3.001 -0.213 -0.089 0.035 -0.059 44 -173 558 21
H18 -1.464 3.009 -0.098 0.007 -0.064 0.006 -2521 1358 -412 54
H19 -0.550 2.500 1.384 0.036 -0.051 0.053 -217 433 -344 24
H20 2.679 -0.105 0.602 -0.012 -0.036 -0.038 844 -158 444 11
H21 1.878 1.301 0.450 -0.022 -0.050 -0.077 401 946 319 40
H22 1.024 -0.748 2.295 -0.043 -0.003 -0.039 7574 -5432 4751 247
H23 -0.261 -2.148 0.124 -0.023 0.043 0.044 -1639 -1404 1 11
H24 0.951 -1.672 -1.098 -0.006 0.030 0.009 31 64 -1831 7
H25 1.791 -3.591 0.193 -0.027 0.011 -0.046 451 1324 547 11

Sum of the work: 2145 meV. Energy above the relaxed shape: 2058 meV

## CC(=O)O/C=C/C=N/S

atom x y z dx dy dz Fx Fy Fz work
C1 1.295 1.335 3.103 0.007 0.002 0.020 -330 965 -1742 18
C2 0.850 0.218 2.205 0.007 0.025 -0.019 -130 -3039 1251 50
O3 0.835 -0.977 2.543 0.005 -0.011 0.016 45 2615 -904 22
O4 0.433 0.641 0.991 -0.007 -0.016 -0.011 471 1247 682 15
C5 0.003 -0.261 0.084 0.001 0.016 -0.014 455 -1884 2173 30
C6 -0.408 0.134 -1.080 -0.010 0.020 0.034 -856 -1232 -2782 55
C7 -0.849 -0.876 -2.072 0.016 -0.022 0.010 -280 1617 -371 22
N8 -1.254 -0.461 -3.232 -0.007 0.002 0.011 210 -444 550 -2
S9 -1.800 -1.690 -4.292 -0.022 -0.007 0.006 124 122 210 1
H10 0.449 2.050 3.200 -0.021 0.009 0.000 662 -342 -30 8
H11 2.143 1.850 2.585 0.033 -0.005 -0.012 -689 -271 650 15
H12 1.571 0.943 4.049 -0.030 -0.011 0.000 286 -266 628 3
H13 0.017 -1.296 0.461 0.006 0.004 0.016 -40 558 -444 3
H14 -0.401 1.137 -1.416 -0.018 -0.019 -0.015 4 865 -74 8
H15 -0.866 -1.913 -1.801 0.009 -0.009 -0.021 99 -569 288 0
H16 -2.036 -0.861 -5.305 0.012 -0.006 0.004 -29 58 -85 1

Sum of the work: 248 meV. Energy above the relaxed shape: 251 meV